Distorted molecules: computed positions (Å) and forces (meV/Å, ±9); atoms in the order of the SMILES, hydrogens last

## Fc1ccc(CO/C=C\[C@H]2CO2)cc1

Energy above the relaxed shape: 1733 meV

| atom | x (Å) | y (Å) | z (Å) | Fx (meV/Å) | Fy (meV/Å) | Fz (meV/Å) |
| --- | --- | --- | --- | --- | --- | --- |
| F1 | 2.636 | -0.025 | -4.154 | 357 | -79 | 1051 |
| C2 | 1.882 | 0.401 | -3.078 | 1713 | -1350 | -2877 |
| C3 | 2.152 | 0.013 | -1.801 | -824 | 901 | -1100 |
| C4 | 1.211 | 0.489 | -0.936 | 1889 | -1427 | 5343 |
| C5 | 0.128 | 1.269 | -1.135 | -211 | 104 | -3761 |
| C6 | -0.731 | 1.694 | -0.056 | -4126 | 3171 | -680 |
| O7 | -0.904 | 0.856 | 1.022 | 2007 | 2345 | 1963 |
| C8 | -1.471 | -0.292 | 0.830 | -1356 | -923 | -3057 |
| C9 | -1.205 | -1.357 | 1.540 | -1672 | -2396 | 1036 |
| C10 | -0.420 | -1.353 | 2.771 | 1460 | 1151 | -252 |
| C11 | -0.719 | -2.163 | 3.929 | 2132 | -301 | 1947 |
| O12 | 0.389 | -2.504 | 3.001 | -1014 | -565 | 530 |
| C13 | -0.128 | 1.615 | -2.493 | 4605 | -3043 | 687 |
| C14 | 0.837 | 1.117 | -3.496 | -4938 | 3484 | 684 |
| H15 | 3.021 | -0.527 | -1.567 | 702 | -669 | 506 |
| H16 | 1.399 | 0.254 | 0.170 | -242 | 129 | -1586 |
| H17 | -1.834 | 1.886 | -0.503 | 2120 | -397 | 595 |
| H18 | -0.467 | 2.746 | 0.277 | -11 | -1450 | 210 |
| H19 | -2.102 | -0.318 | -0.091 | 264 | -260 | 826 |
| H20 | -1.832 | -2.268 | 1.333 | 905 | 956 | 181 |
| H21 | 0.190 | -0.460 | 2.968 | -678 | -72 | -216 |
| H22 | -1.541 | -2.858 | 3.968 | -92 | -74 | -244 |
| H23 | -0.254 | -1.889 | 4.953 | -1207 | -207 | -1776 |
| H24 | -0.957 | 2.145 | -2.706 | -2542 | 1746 | -1161 |
| H25 | 0.608 | 1.429 | -4.550 | 758 | -774 | 1152 |

## N#CC[C@@H]1CC[C@H](S)CC1

Energy above the relaxed shape: 343 meV

| atom | x (Å) | y (Å) | z (Å) | Fx (meV/Å) | Fy (meV/Å) | Fz (meV/Å) |
| --- | --- | --- | --- | --- | --- | --- |
| N1 | 2.046 | -2.589 | 2.435 | -1414 | 2959 | -773 |
| C2 | 1.559 | -1.546 | 2.139 | 1185 | -2490 | 476 |
| C3 | 0.999 | -0.264 | 1.658 | 403 | 428 | 805 |
| C4 | 1.272 | -0.029 | 0.158 | 453 | 678 | 705 |
| C5 | 0.773 | 1.371 | -0.254 | 1218 | 190 | 1305 |
| C6 | -0.703 | 1.469 | -0.288 | -2826 | 396 | 939 |
| C7 | -1.351 | 0.400 | -1.173 | 339 | 721 | 324 |
| S8 | -3.150 | 0.562 | -1.309 | 136 | 37 | -178 |
| C9 | -0.888 | -0.952 | -0.716 | 262 | -1756 | -2107 |
| C10 | 0.664 | -1.074 | -0.705 | -1686 | 326 | -550 |
| H11 | 1.458 | 0.558 | 2.255 | -96 | -572 | -416 |
| H12 | -0.059 | -0.215 | 1.935 | 71 | -210 | -290 |
| H13 | 2.355 | -0.085 | 0.031 | 34 | 210 | 70 |
| H14 | 1.187 | 2.127 | 0.464 | -250 | -526 | -697 |
| H15 | 1.152 | 1.599 | -1.236 | 333 | 127 | -434 |
| H16 | -1.076 | 2.457 | -0.603 | 439 | -237 | -75 |
| H17 | -1.206 | 1.351 | 0.716 | 814 | 52 | -580 |
| H18 | -1.016 | 0.616 | -2.175 | 149 | -248 | -597 |
| H19 | -3.400 | 0.330 | -0.027 | -114 | -55 | 330 |
| H20 | -1.283 | -1.738 | -1.434 | 373 | 820 | 772 |
| H21 | -1.326 | -1.210 | 0.226 | -160 | -6 | 799 |
| H22 | 0.926 | -2.056 | -0.394 | 328 | -876 | 333 |
| H23 | 1.027 | -0.954 | -1.723 | 7 | 32 | -164 |